Conformers (calculated, gas phase, atoms numbered as in the SMILES, hydrogens last, from a machine-learned potential, ±0.004 eV):

**NCC(=O)c1nc(F)c(Cl)s1**

conformer	shape	ΔE (eV)
1	H12-N1-C2-C3 63°; N1-C2-C3-O4 4°; C2-C3-C5-N6 2°	0.000
2	H12-N1-C2-C3 -37°; N1-C2-C3-O4 16°; C2-C3-C5-N6 2°	0.038
3	H12-N1-C2-C3 -56°; N1-C2-C3-O4 111°; C2-C3-C5-N6 -4°	0.051
4	H12-N1-C2-C3 -55°; N1-C2-C3-O4 -1°; C2-C3-C5-N6 176°	0.236
5	H12-N1-C2-C3 29°; N1-C2-C3-O4 -17°; C2-C3-C5-N6 167°	0.269

**C=C[C@H]([SiH3])OC/C=C/[Si](C)(C)C**

conformer	shape	ΔE (eV)
1	C1-C2-C3-Si4 -105°; C2-C3-O5-C6 -68°; C3-O5-C6-C7 179°; O5-C6-C7-C8 -1°; C7-C8-Si9-C10 1°	0.000
2	C1-C2-C3-Si4 105°; C2-C3-O5-C6 -102°; C3-O5-C6-C7 63°; O5-C6-C7-C8 -122°; C7-C8-Si9-C10 -2°	0.012
3	C1-C2-C3-Si4 113°; C2-C3-O5-C6 -148°; C3-O5-C6-C7 78°; O5-C6-C7-C8 7°; C7-C8-Si9-C10 -118°	0.012
4	C1-C2-C3-Si4 113°; C2-C3-O5-C6 -140°; C3-O5-C6-C7 70°; O5-C6-C7-C8 -124°; C7-C8-Si9-C10 121°	0.030
5	C1-C2-C3-Si4 113°; C2-C3-O5-C6 -149°; C3-O5-C6-C7 -178°; O5-C6-C7-C8 132°; C7-C8-Si9-C10 -118°	0.067

**C=C[C@H]([SiH3])OC/C=C\[Si](C)(C)C**

conformer	shape	ΔE (eV)
1	C1-C2-C3-Si4 108°; C2-C3-O5-C6 -79°; C3-O5-C6-C7 172°; O5-C6-C7-C8 2°; C7-C8-Si9-C10 178°	0.000
2	C1-C2-C3-Si4 101°; C2-C3-O5-C6 -79°; C3-O5-C6-C7 180°; O5-C6-C7-C8 -137°; C7-C8-Si9-C10 65°	0.007
3	C1-C2-C3-Si4 -109°; C2-C3-O5-C6 -70°; C3-O5-C6-C7 179°; O5-C6-C7-C8 -129°; C7-C8-Si9-C10 -61°	0.024
4	C1-C2-C3-Si4 -105°; C2-C3-O5-C6 -71°; C3-O5-C6-C7 173°; O5-C6-C7-C8 -9°; C7-C8-Si9-C10 -175°	0.025
5	C1-C2-C3-Si4 113°; C2-C3-O5-C6 -141°; C3-O5-C6-C7 71°; O5-C6-C7-C8 -130°; C7-C8-Si9-C10 -179°	0.044

**COC(=O)c1c(SCN)ccc2noc(C[Si](C)(C)C)c12**

conformer	shape	ΔE (eV)
1	C1-O2-C3-O4 -4°; O2-C3-C5-C6 -85°; C5-C6-S7-C8 -100°; C6-S7-C8-N9 61°; S7-C8-N9-H27 53°	0.000
2	C1-O2-C3-O4 -4°; O2-C3-C5-C6 -93°; C5-C6-S7-C8 -83°; C6-S7-C8-N9 -62°; S7-C8-N9-H27 66°	0.048
3	C1-O2-C3-O4 -5°; O2-C3-C5-C6 -69°; C5-C6-S7-C8 94°; C6-S7-C8-N9 63°; S7-C8-N9-H27 55°	0.059
4	C1-O2-C3-O4 5°; O2-C3-C5-C6 66°; C5-C6-S7-C8 -94°; C6-S7-C8-N9 -64°; S7-C8-N9-H27 -55°	0.073
5	C1-O2-C3-O4 -6°; O2-C3-C5-C6 -78°; C5-C6-S7-C8 -98°; C6-S7-C8-N9 85°; S7-C8-N9-H27 -177°	0.168

**Cc1cc(F)ccc1C(=O)C[Si](C)(C)C**

conformer	shape	ΔE (eV)
1	C7-C8-C9-O10 145°; C8-C9-C11-Si12 -90°; C9-C11-Si12-C13 176°	0.000
2	C7-C8-C9-O10 146°; C8-C9-C11-Si12 -91°; C9-C11-Si12-C13 -67°	0.001
3	C7-C8-C9-O10 -147°; C8-C9-C11-Si12 87°; C9-C11-Si12-C13 -180°	0.002
4	C7-C8-C9-O10 155°; C8-C9-C11-Si12 -77°; C9-C11-Si12-C13 -34°	0.012

**C=CCCSC(=O)CCCO**

conformer	shape	ΔE (eV)
1	C1-C2-C3-C4 -123°; C2-C3-C4-S5 63°; C3-C4-S5-C6 -100°; C4-S5-C6-O7 -4°; S5-C6-C8-C9 -131°	0.000
2	C1-C2-C3-C4 -116°; C2-C3-C4-S5 180°; C3-C4-S5-C6 -79°; C4-S5-C6-O7 -6°; S5-C6-C8-C9 -98°; hydrogen bond O11-H···O7 1.98 Å	0.024
3	C1-C2-C3-C4 -117°; C2-C3-C4-S5 -177°; C3-C4-S5-C6 78°; C4-S5-C6-O7 4°; S5-C6-C8-C9 -160°	0.044
4	C1-C2-C3-C4 -119°; C2-C3-C4-S5 -65°; C3-C4-S5-C6 -81°; C4-S5-C6-O7 -4°; S5-C6-C8-C9 153°	0.057
5	C1-C2-C3-C4 -117°; C2-C3-C4-S5 -177°; C3-C4-S5-C6 -179°; C4-S5-C6-O7 2°; S5-C6-C8-C9 109°; hydrogen bond O11-H···O7 1.93 Å	0.079